Tautomers, calculated (isolated molecules, 298.15 K, machine-learned potential, ±0.5 kcal/mol)

tautomer A,tautomer B,ΔH (A to B) (kcal/mol),ΔG (A to B) (kcal/mol)
COC(N)C(=O)OCC(C)(C)C,COC(N)=C(O)OCC(C)(C)C,25.9,25.5
COC(N)C(=O)OCC(C)(C)C,COC(=N)C(O)OCC(C)(C)C,11.0,11.1
COC(N)C(=O)OCC(C)=O,C=C(O)COC(=O)C(N)OC,11.2,11.9
COC(N)C(=O)OCC(C)=O,C=C(O)COC(O)=C(N)OC,36.7,36.8
COC(N)C(=O)OCC(C)=O,COC(=N)C(O)OCC(C)=O,12.0,11.7
COC(N)C(=O)OCC(C)=O,C=C(O)COC(O)C(=N)OC,22.0,22.8